**Conformers (computed, isolated molecules, atoms numbered as in the SMILES, hydrogens last, ±0.1 kcal/mol)**

**C=C(B(O)O)n1nccc1C[C@H](O)c1nnn[nH]1**

conformer: shape | energy above the lowest (kcal/mol)
1: C1-C2-B3-O4 167°; C2-B3-O4-H21 -9°; C2-B3-O5-H22 -180°; C1-C2-N6-N7 -138°; C9-C10-C11-C12 -88°; hydrogen bond O4-H···N7 1.94 Å | 0.00
2: C1-C2-B3-O4 -21°; C2-B3-O4-H21 178°; C2-B3-O5-H22 -4°; C1-C2-N6-N7 -137°; C9-C10-C11-C12 -61°; hydrogen bond O5-H···N7 1.94 Å | 0.16
3: C1-C2-B3-O4 164°; C2-B3-O4-H21 -8°; C2-B3-O5-H22 180°; C1-C2-N6-N7 -134°; C9-C10-C11-C12 -78°; hydrogen bond O4-H···N7 1.98 Å | 0.32
4: C1-C2-B3-O4 -31°; C2-B3-O4-H21 -14°; C2-B3-O5-H22 1°; C1-C2-N6-N7 -138°; C9-C10-C11-C12 -98°; hydrogen bond O5-H···N7 1.91 Å | 1.46
5: C1-C2-B3-O4 149°; C2-B3-O4-H21 -2°; C2-B3-O5-H22 177°; C1-C2-N6-N7 -40°; C9-C10-C11-C12 97° | 3.25

**C=C(Br)[C@]1([C@H](C(=O)OC)[C@H](O)Cl)CCCN[C@H]1C(F)(F)[C@@H](C)O**

1: C1-C2-C4-C5 -105°; C2-C4-C5-C6 35°; C4-C5-C6-O7 -101°; C5-C6-O8-C9 -176°; C4-C5-C10-O11 -59°; C2 on C4 axial; C5 on C4 equatorial; C18 on C17 axial | 0.00
2: C1-C2-C4-C5 159°; C2-C4-C5-C6 -58°; C4-C5-C6-O7 -14°; C5-C6-O8-C9 176°; C4-C5-C10-O11 -150°; hydrogen bond N16-H···O23 2.06 Å | 0.60
3: C1-C2-C4-C5 84°; C2-C4-C5-C6 58°; C4-C5-C6-O7 -95°; C5-C6-O8-C9 -178°; C4-C5-C10-O11 -58°; C2 on C4 axial; C5 on C4 equatorial; C18 on C17 axial | 3.57
4: C1-C2-C4-C5 -111°; C2-C4-C5-C6 -171°; C4-C5-C6-O7 -122°; C5-C6-O8-C9 180°; C4-C5-C10-O11 27°; C2 on C4 axial; C5 on C4 equatorial; C18 on C17 axial | 3.58
5: C1-C2-C4-C5 -92°; C2-C4-C5-C6 -37°; C4-C5-C6-O7 -86°; C5-C6-O8-C9 -179°; C4-C5-C10-O11 -50°; hydrogen bond O23-H···O11 2.15 Å; hydrogen bond O23-H···N16 2.21 Å | 5.04

**C=C(Br)[C@H]1C[C@H](Cl)N1[C@H](S)NC**

1: C1-C2-C4-C5 118°; C6-N8-C9-S10 -170°; N8-C9-S10-H20 -49°; N8-C9-N11-C12 -169° | 0.00
2: C1-C2-C4-C5 -97°; C6-N8-C9-S10 49°; N8-C9-S10-H20 -72°; N8-C9-N11-C12 -168° | 0.98
3: C1-C2-C4-C5 128°; C6-N8-C9-S10 50°; N8-C9-S10-H20 66°; N8-C9-N11-C12 -168° | 1.44
4: C1-C2-C4-C5 -95°; C6-N8-C9-S10 -168°; N8-C9-S10-H20 161°; N8-C9-N11-C12 -171° | 1.61
5: C1-C2-C4-C5 129°; C6-N8-C9-S10 -91°; N8-C9-S10-H20 75°; N8-C9-N11-C12 -70° | 1.78

**C=C(Br)[C@H]1C[C@@H](Cl)N1[C@H](S)NC**

1: C1-C2-C4-C5 121°; C6-N8-C9-S10 -62°; N8-C9-S10-H20 89°; N8-C9-N11-C12 -161° | 0.00
2: C1-C2-C4-C5 -90°; C6-N8-C9-S10 -55°; N8-C9-S10-H20 -81°; N8-C9-N11-C12 -164° | 0.14
3: C1-C2-C4-C5 -93°; C6-N8-C9-S10 -168°; N8-C9-S10-H20 -52°; N8-C9-N11-C12 -176° | 0.23
4: C1-C2-C4-C5 117°; C6-N8-C9-S10 -171°; N8-C9-S10-H20 -46°; N8-C9-N11-C12 69° | 0.47
5: C1-C2-C4-C5 122°; C6-N8-C9-S10 -179°; N8-C9-S10-H20 158°; N8-C9-N11-C12 -178° | 1.50

**C=C(Br)[C@H]1C[C@@H](Cl)N1[C@@H](S)NC**

1: C1-C2-C4-C5 126°; C6-N8-C9-S10 -55°; N8-C9-S10-H20 79°; N8-C9-N11-C12 65° | 0.00
2: C1-C2-C4-C5 -96°; C6-N8-C9-S10 63°; N8-C9-S10-H20 44°; N8-C9-N11-C12 174° | 0.35
3: C1-C2-C4-C5 127°; C6-N8-C9-S10 -52°; N8-C9-S10-H20 176°; N8-C9-N11-C12 60° | 0.56
4: C1-C2-C4-C5 128°; C6-N8-C9-S10 60°; N8-C9-S10-H20 43°; N8-C9-N11-C12 -68° | 0.83
5: C1-C2-C4-C5 119°; C6-N8-C9-S10 176°; N8-C9-S10-H20 -41°; N8-C9-N11-C12 162° | 1.60

**C=C(Br)[C@H]1c2nccc([N+](=O)[O-])c2[C@H](N)O[C@H]1C(N)=O**

1: C1-C2-C4-C5 134°; C8-C9-N10-O11 -46°; C13-C14-N15-H27 -61°; O16-C17-C18-N19 4°; C17-C18-N19-H30 3° | 0.00
2: C1-C2-C4-C5 136°; C8-C9-N10-O11 140°; C13-C14-N15-H27 144°; O16-C17-C18-N19 2°; C17-C18-N19-H30 177° | 1.93
3: C1-C2-C4-C5 135°; C8-C9-N10-O11 -20°; C13-C14-N15-H27 43°; O16-C17-C18-N19 1°; C17-C18-N19-H30 4° | 1.98
4: C1-C2-C4-C5 -69°; C8-C9-N10-O11 -45°; C13-C14-N15-H27 177°; O16-C17-C18-N19 -8°; C17-C18-N19-H30 8° | 3.10
5: C1-C2-C4-C5 -33°; C8-C9-N10-O11 140°; C13-C14-N15-H27 149°; O16-C17-C18-N19 11°; C17-C18-N19-H30 179° | 4.45